# Geometry and vibrations (computed, isolated molecules, Å, at the energy minimum)

## C=C(C)NC(=S)NO, C4H8N2OS

Vibrational wavenumbers, cm⁻¹: 64, 83, 180, 199, 243, 283, 335, 370, 415, 466, 503, 518, 555, 618, 662, 749, 816, 885, 902, 1014, 1032, 1076, 1132, 1265, 1288, 1363, 1422, 1455, 1487, 1491, 1501, 1557, 1589, 1701, 3039, 3103, 3154, 3180, 3273, 3409, 3566, 3620
Zero-point energy: 332.3 kJ/mol
Entropy at 298.15 K (vibrations below 60 cm^-1 counted as 60): 390.9 J/(mol K)
Rotational constants (GHz): 2.938, 1.074, 0.816

16
C4H8N2OS
H -2.866 -2.118 0.079
H -1.474 -0.104 1.161
H 0.552 -0.576 -1.647
H 1.317 1.443 1.876
H 0.351 -0.125 2.019
C -0.896 -1.203 -0.458
C 0.806 0.626 1.394
N -1.516 -1.011 0.719
H 2.301 1.016 -1.424
H 2.119 2.245 -0.171
N 0.204 -0.436 -0.713
O -2.758 -1.601 0.908
C 0.832 0.554 0.057
S -1.447 -2.326 -1.561
C 1.579 1.536 -0.792
H 0.897 2.080 -1.445

## C=C(C)NC(=S)NP(C)C, C6H13N2PS

Vibrational wavenumbers, cm⁻¹: 29, 38, 56, 112, 120, 192, 199, 202, 216, 250, 274, 298, 308, 398, 430, 498, 565, 617, 620, 664, 701, 727, 742, 758, 835, 839, 883, 886, 912, 930, 973, 1032, 1063, 1075, 1197, 1308, 1322, 1329, 1336, 1415, 1438, 1462, 1464, 1472, 1478, 1486, 1492, 1502, 1604, 1716, 3029, 3030, 3031, 3090, 3116, 3118, 3136, 3138, 3151, 3176, 3296, 3513, 3552
Zero-point energy: 495.5 kJ/mol
Entropy at 298.15 K (vibrations below 60 cm^-1 counted as 60): 475.7 J/(mol K)
Rotational constants (GHz): 1.384, 0.567, 0.450

23
C6H13N2PS
H -1.218 -1.818 2.418
H 0.455 4.494 -0.688
H 0.638 -2.806 -1.733
C 0.598 2.480 -0.237
H 2.679 1.954 -0.163
H -1.021 3.472 -1.179
H -1.839 -3.012 1.259
H -0.354 -3.341 2.174
H -0.818 -3.550 -1.040
S -2.287 1.316 -1.381
H 0.785 0.504 0.234
P 0.086 -1.779 0.384
C 1.965 2.581 0.375
H 2.316 3.607 0.345
C -0.937 -2.564 1.678
H 1.950 2.251 1.415
N 0.136 1.150 -0.196
N -1.080 -0.783 -0.380
C 0.173 -3.154 -0.814
H 0.785 -3.954 -0.396
C -0.044 3.538 -0.737
C -1.012 0.575 -0.624
H -1.955 -1.163 -0.715

## C=C(C)NC(=S)N[S@@](C)=O, C5H10N2OS2

Vibrational wavenumbers, cm⁻¹: 44, 64, 98, 112, 120, 183, 198, 218, 278, 306, 337, 360, 408, 477, 489, 526, 558, 602, 641, 694, 739, 776, 890, 901, 928, 948, 976, 1007, 1036, 1076, 1146, 1228, 1270, 1319, 1340, 1421, 1451, 1453, 1464, 1477, 1490, 1499, 1546, 1703, 3038, 3047, 3104, 3152, 3159, 3169, 3174, 3268, 3510, 3598
Zero-point energy: 406.8 kJ/mol
Entropy at 298.15 K (vibrations below 60 cm^-1 counted as 60): 455.9 J/(mol K)
Rotational constants (GHz): 1.458, 0.625, 0.485

20
C5H10N2OS2
N 0.627 -0.517 -1.188
O -2.365 0.040 2.427
S -1.474 -1.071 2.066
H -0.701 -1.578 4.217
C 0.492 1.881 -0.851
C 0.266 0.882 -3.127
H 0.209 1.917 -3.452
H 0.323 2.856 -1.280
H -0.849 0.542 0.554
H 0.717 1.823 0.202
N -0.470 -0.351 0.850
C -0.225 -1.136 3.344
C 0.459 0.804 -1.645
H 1.103 0.408 -3.643
C 0.226 -1.111 -0.031
S 0.578 -2.708 0.269
H -0.643 0.361 -3.425
H 0.599 -1.754 2.996
H 1.043 -1.176 -1.827
H 0.083 -0.113 3.546

## C=CCNC(=S)NB(O)O, C4H9BN2O2S

Vibrational wavenumbers, cm⁻¹: 45, 54, 84, 101, 144, 191, 276, 312, 329, 358, 397, 443, 501, 530, 598, 622, 651, 679, 689, 721, 747, 895, 927, 947, 967, 1029, 1032, 1097, 1140, 1176, 1266, 1275, 1312, 1363, 1372, 1397, 1460, 1473, 1504, 1564, 1567, 1694, 3066, 3122, 3143, 3173, 3238, 3522, 3581, 3607, 3885
Zero-point energy: 390.4 kJ/mol
Entropy at 298.15 K (vibrations below 60 cm^-1 counted as 60): 438.2 J/(mol K)
Rotational constants (GHz): 2.421, 0.530, 0.468

19
C4H9BN2O2S
C -0.016 -0.261 0.758
H -1.643 0.231 -3.901
N -0.334 -0.712 -0.472
O 3.062 -1.041 2.615
H -1.015 1.845 -1.363
H 0.494 0.738 3.181
H -2.319 -0.173 -0.499
H -1.211 2.024 -3.798
C -1.277 0.985 -1.967
C -1.378 1.085 -3.291
B 1.855 -0.414 2.487
H 3.479 -0.823 3.449
N 1.183 -0.711 1.231
H 0.386 -1.182 -0.997
S -1.032 0.754 1.617
C -1.510 -0.291 -1.218
H -1.770 -1.094 -1.907
H 1.678 -1.351 0.629
O 1.368 0.393 3.445

## C=CCNC(=S)NC(C)C, C7H14N2S

Vibrational wavenumbers, cm⁻¹: 36, 63, 70, 114, 139, 178, 234, 242, 263, 279, 353, 363, 403, 424, 468, 509, 548, 584, 646, 668, 763, 880, 898, 936, 957, 965, 986, 1022, 1031, 1062, 1120, 1159, 1194, 1225, 1263, 1297, 1319, 1341, 1380, 1394, 1407, 1422, 1426, 1446, 1489, 1492, 1496, 1508, 1518, 1531, 1577, 1694, 3009, 3030, 3034, 3067, 3082, 3104, 3113, 3130, 3136, 3148, 3160, 3246, 3594, 3651
Zero-point energy: 546.0 kJ/mol
Entropy at 298.15 K (vibrations below 60 cm^-1 counted as 60): 455.0 J/(mol K)
Rotational constants (GHz): 1.309, 0.836, 0.603

24
C7H14N2S
H -0.162 1.600 2.150
C -1.460 -0.296 -1.974
H 1.359 1.307 2.989
H -2.113 -0.323 -1.095
H -2.043 -0.710 -2.796
N -0.325 -1.165 -1.764
H 0.101 -2.155 2.276
C 0.137 -1.128 2.630
H 0.687 -1.104 3.571
C 0.127 1.602 -2.426
S 1.449 -2.544 -0.390
N 0.140 -0.324 0.312
C -1.112 1.135 -2.289
H -1.959 1.801 -2.403
H -0.343 0.506 0.007
H 1.377 1.828 1.301
C 0.376 -1.282 -0.605
H 1.838 -0.608 1.443
H 0.984 0.950 -2.320
H -0.879 -0.777 2.815
C 0.852 1.212 2.031
H 0.306 2.641 -2.657
C 0.823 -0.244 1.600
H -0.160 -1.920 -2.406

## C=CCNC(=S)NC1CC1, C7H12N2S

Vibrational wavenumbers, cm⁻¹: 39, 55, 81, 97, 131, 157, 251, 323, 336, 363, 446, 468, 505, 550, 578, 653, 675, 780, 793, 843, 858, 922, 942, 964, 973, 1021, 1030, 1059, 1088, 1117, 1140, 1179, 1199, 1207, 1230, 1262, 1309, 1319, 1356, 1396, 1404, 1460, 1466, 1474, 1511, 1529, 1572, 1693, 3062, 3120, 3128, 3140, 3148, 3158, 3168, 3235, 3241, 3255, 3602, 3629
Zero-point energy: 488.6 kJ/mol
Entropy at 298.15 K (vibrations below 60 cm^-1 counted as 60): 439.2 J/(mol K)
Rotational constants (GHz): 1.429, 0.735, 0.527

22
C7H12N2S
H 0.399 -1.916 -0.962
C 1.106 -1.156 -2.916
H -1.023 2.125 1.730
H 2.001 -1.189 -3.516
N -0.014 0.882 0.445
C -1.188 0.116 2.449
H -1.384 -1.284 4.011
C 0.960 -0.021 -1.955
S -2.257 1.897 -0.597
H 0.740 0.222 0.344
C -0.810 1.067 -0.629
C -0.416 1.224 1.799
H 2.205 -1.630 -1.040
H 0.205 -1.497 -3.404
N -0.348 0.519 -1.787
H -0.874 0.790 -2.599
C -0.800 -0.492 3.568
H -2.102 -0.175 1.946
H 1.779 0.688 -1.898
C 1.226 -1.416 -1.442
H 0.484 1.446 2.373
H 0.110 -0.201 4.077